## Geometry (calculated, gas phase, Å, at the energy minimum)

22
C9H12O
H -1.90 0.58 1.27
C 0.27 -0.96 0.42
C 1.53 -1.65 0.71
H -0.53 -1.54 0.89
H 0.36 0.34 2.11
C -0.01 -0.91 -1.09
O 1.31 2.45 0.24
H -2.43 1.56 -0.92
C -1.44 1.13 -0.76
H -1.10 2.14 1.12
H -2.15 -0.89 -0.91
H -0.72 1.78 -1.27
C 1.39 1.29 0.58
H 0.77 -0.34 -1.58
H -1.56 -0.24 -2.42
H 3.50 -2.70 1.14
C 0.22 0.45 1.03
C -1.12 1.12 0.74
H 0.03 -1.92 -1.49
C -1.37 -0.27 -1.35
C 2.58 -2.20 0.94
H 2.37 0.78 0.60
SMILES: C#C[C@@H]1CCCC[C@@H]1C=O

22
C9H12O
O 0.43 1.38 2.57
C 2.29 -0.56 -2.13
H 2.00 0.16 0.97
H -0.55 -1.76 -1.10
C 1.21 -0.05 0.26
H 2.73 -0.76 -3.08
C 1.82 -0.33 -1.05
C -0.84 -1.51 -0.08
H 0.87 2.00 -0.34
C -0.03 1.76 1.52
H -2.07 -0.06 0.92
C -0.97 0.93 -0.64
H -2.62 -0.44 -0.70
C 0.41 -1.27 0.76
H 0.13 -1.08 1.80
H 1.05 -2.14 0.75
H -0.75 2.59 1.49
C -1.73 -0.27 -0.09
H -1.39 -2.36 0.32
C 0.31 1.20 0.16
H -0.69 0.75 -1.68
H -1.59 1.83 -0.63
SMILES: C#C[C@@H]1CCCC[C@H]1C=O

24
C9H14O
H 2.14 -2.90 -1.50
C -0.91 0.63 -0.93
H -2.48 0.79 0.52
H -2.90 -0.20 -0.87
C -0.52 -0.90 1.54
O 2.41 1.92 0.21
H -1.38 -1.99 -0.09
C -1.68 -1.20 0.60
H -1.21 1.55 -1.45
H -0.57 -0.08 -1.70
C 1.41 1.57 -0.74
H -0.21 -1.80 2.08
H 3.19 2.22 -0.27
C -2.09 0.04 -0.18
H 1.80 0.86 -1.47
H -2.53 -1.59 1.18
H 1.05 2.46 -1.27
C 1.27 -1.33 -0.11
H -0.83 -0.16 2.28
C 1.73 -2.16 -0.86
C 0.68 -0.32 0.78
H -0.09 1.66 0.76
C 0.25 0.94 0.01
H 1.46 -0.03 1.49
SMILES: C#C[C@@H]1CCCC[C@@H]1CO

20
C8H11F
C -0.20 0.59 1.42
C -0.94 -0.33 -0.81
H 0.94 2.15 0.48
H -1.75 -0.27 -1.54
C 1.49 0.27 -0.42
H -0.05 -0.42 1.81
C -1.30 0.54 0.38
C -0.64 -2.89 -0.11
H -1.50 1.55 0.01
H 0.16 1.21 -1.82
C 1.09 1.11 0.79
H 1.73 -0.74 -0.09
H 2.39 0.68 -0.88
F -2.47 0.08 0.96
H 0.63 -0.42 -2.29
C -0.79 -1.74 -0.42
H -0.52 -3.91 0.17
H 1.89 1.12 1.53
H -0.52 1.22 2.25
C 0.36 0.21 -1.44
SMILES: C#C[C@@H]1CCCC[C@@H]1F